Reaction enthalpies from bond strengths (computed, isolated molecules, 298.15 K, bond dissociation enthalpies in kJ/mol, ±3 kJ/mol)

CC(=O)OCC(=O)OC(=O)CC(N)=O + S → NC(=O)CC(=O)S + CC(=O)OCC(=O)O: ΔH -11 kJ/mol
  broken: C-O in CC(=O)OCC(=O)OC(=O)CC(N)=O 389, S-H in S 380
  formed: C-S in NC(=O)CC(=O)S 314, O-H in CC(=O)OCC(=O)O 466

C=C(C=CCC(=O)O)c1ccc(Cl)cc1 + S → O=C(O)S + C=C(C=CC)c1ccc(Cl)cc1: ΔH 16 kJ/mol
  broken: C-C in C=C(C=CCC(=O)O)c1ccc(Cl)cc1 306, S-H in S 380
  formed: C-S in O=C(O)S 327, C-H in C=C(C=CC)c1ccc(Cl)cc1 343